Tautomeric equilibria, computed (gas phase, 298.15 K, ±0.7 kcal/mol):

tautomer A: tautomer B; ΔH (A to B) (kcal/mol); ΔG (A to B) (kcal/mol); B at equilibrium (%)
- N=C(O)CNC(=O)C(N)Oc1ccccc1: NC(=O)CNC(=O)C(N)Oc1ccccc1; -11.7; -12.2; >99
- NC(=O)CN=C(O)C(N)Oc1ccccc1: NC(=O)CNC(=O)C(N)Oc1ccccc1; -13.4; -14.1; >99
- N=C(Oc1ccccc1)C(O)NC=C(N)O: NC(=O)CNC(=O)C(N)Oc1ccccc1; -38.1; -38.2; >99
- N=C(O)CN=C(O)C(N)Oc1ccccc1: NC(=O)CNC(=O)C(N)Oc1ccccc1; -25.7; -25.9; >99